Electron affinities of radicals (computed, gas phase, 298.15 K, from a machine-learned potential, ±2 kJ/mol):

| radical | anion | electron affinity (kJ/mol) |
| --- | --- | --- |
| COCC(=C=O)C[CH]C#N | COCC(=C=O)C[CH-]C#N | 173.7 |
| COCC(=C=O)CC[O] | COCC(=C=O)CC[O-] | 215.8 |